Geometry and vibrations, computed (isolated molecules, Å, at the energy minimum):

C[S@@](=O)/N=C/C=C/C(C)(C)C, C8H15NOS:

Harmonic vibrations (cm^-1): 36, 58, 78, 103, 178, 188, 220, 232, 259, 275, 283, 306, 322, 337, 354, 371, 427, 470, 487, 507, 598, 708, 723, 791, 865, 949, 950, 954, 964, 964, 971, 999, 1034, 1051, 1052, 1138, 1177, 1231, 1244, 1295, 1315, 1329, 1334, 1381, 1398, 1404, 1429, 1457, 1466, 1487, 1492, 1494, 1510, 1511, 1526, 1632, 1693, 3028, 3029, 3034, 3051, 3068, 3105, 3108, 3110, 3112, 3114, 3115, 3119, 3161, 3170, 3195
Zero-point energy: 577 kJ/mol
Entropy at 298.15 K (vibrations below 60 cm^-1 counted as 60): 478.2 J/(mol K)
Rotational constants (GHz): 2.554, 0.313, 0.305

26
C[S@@](=O)/N=C/C=C/C(C)(C)C C8H15NOS
C -3.9529 2.7790 -1.4241
S -2.4168 3.4743 -0.8164
O -2.5619 3.5860 0.6464
N -1.5039 2.1018 -1.2412
C -0.8850 1.5500 -0.2633
C -0.0332 0.3935 -0.4730
C 0.5963 -0.1895 0.5560
C 1.5006 -1.3877 0.5066
C 1.6671 -1.9306 -0.9072
C 2.8672 -0.9755 1.0640
C 0.9007 -2.4728 1.4073
H -4.7205 3.5345 -1.2781
H -4.1705 1.8895 -0.8370
H -3.8395 2.5383 -2.4776
H -0.9947 1.9349 0.7537
H 0.0608 0.0321 -1.4881
H 0.4485 0.2350 1.5471
H 2.1050 -1.1834 -1.5693
H 0.7108 -2.2439 -1.3265
H 2.3283 -2.7971 -0.8932
H 2.7723 -0.5768 2.0746
H 3.5322 -1.8391 1.1012
H 3.3283 -0.2122 0.4377
H -0.0718 -2.7936 1.0346
H 1.5610 -3.3401 1.4394
H 0.7719 -2.1067 2.4264

C[S@@](=O)/N=C/C=C\C(C)(C)C, C8H15NOS:

Harmonic vibrations (cm^-1): 38, 56, 72, 113, 188, 200, 221, 223, 248, 266, 286, 298, 316, 338, 380, 384, 425, 426, 523, 556, 629, 707, 743, 781, 790, 916, 951, 952, 955, 964, 972, 1002, 1033, 1057, 1059, 1122, 1147, 1244, 1248, 1253, 1311, 1330, 1362, 1404, 1406, 1431, 1444, 1456, 1466, 1488, 1491, 1492, 1512, 1512, 1524, 1613, 1678, 3027, 3034, 3037, 3051, 3104, 3106, 3107, 3114, 3114, 3128, 3135, 3136, 3161, 3170, 3180
Zero-point energy: 578 kJ/mol
Entropy at 298.15 K (vibrations below 60 cm^-1 counted as 60): 475.9 J/(mol K)
Rotational constants (GHz): 2.160, 0.410, 0.389

26
C[S@@](=O)/N=C/C=C\C(C)(C)C C8H15NOS
C 0.3031 -3.5708 -2.8644
S -1.1245 -2.6329 -2.3218
O -1.3555 -3.0066 -0.9135
N -0.3159 -1.1380 -2.4325
C -0.2663 -0.4848 -1.3285
C 0.3597 0.8250 -1.2898
C 0.5070 1.6032 -0.2037
C 0.0827 1.3566 1.2315
C 0.7771 0.1184 1.8097
C -1.4393 1.2080 1.3393
C 0.5046 2.5731 2.0586
H 1.0905 -3.4289 -2.1273
H -0.0014 -4.6132 -2.9074
H 0.6101 -3.2139 -3.8437
H -0.6873 -0.9205 -0.4244
H 0.7340 1.1790 -2.2418
H 1.0035 2.5535 -0.3748
H 0.4911 -0.7955 1.2928
H 1.8605 0.2196 1.7443
H 0.5087 0.0063 2.8611
H -1.8067 0.3296 0.8129
H -1.9418 2.0836 0.9282
H -1.7236 1.1128 2.3880
H 0.0297 3.4811 1.6848
H 1.5857 2.7129 2.0216
H 0.2142 2.4423 3.1008

C[S@@](=O)/N=C\C=C\C(C)(C)C, C8H15NOS:

Harmonic vibrations (cm^-1): 31, 39, 82, 111, 164, 193, 220, 232, 246, 279, 294, 304, 319, 341, 351, 359, 429, 461, 523, 548, 639, 672, 717, 787, 869, 948, 951, 957, 962, 964, 964, 988, 1026, 1050, 1051, 1127, 1151, 1234, 1243, 1301, 1316, 1332, 1333, 1398, 1402, 1406, 1430, 1459, 1466, 1486, 1491, 1494, 1510, 1511, 1526, 1637, 1683, 3026, 3028, 3034, 3054, 3083, 3102, 3104, 3107, 3111, 3111, 3115, 3116, 3161, 3175, 3235
Zero-point energy: 578 kJ/mol
Entropy at 298.15 K (vibrations below 60 cm^-1 counted as 60): 476.1 J/(mol K)
Rotational constants (GHz): 2.299, 0.381, 0.362

26
C[S@@](=O)/N=C\C=C\C(C)(C)C C8H15NOS
C 2.2206 0.5802 -4.3095
S 0.8983 -0.3642 -3.5518
O 1.5534 -1.2122 -2.5372
N 0.1326 1.0087 -2.9504
C -0.2814 1.1189 -1.7408
C -0.1529 0.2098 -0.6092
C -0.7149 0.5484 0.5602
C -0.7072 -0.2566 1.8279
C -0.0729 0.5968 2.9313
C -2.1608 -0.5615 2.2058
C 0.0679 -1.5600 1.6788
H 2.8566 -0.1385 -4.8195
H 1.7984 1.2955 -5.0087
H 2.7694 1.0804 -3.5146
H -0.8256 2.0404 -1.5313
H 0.3886 -0.7127 -0.7459
H -1.2414 1.4998 0.6219
H -0.1042 0.0627 3.8817
H -0.6086 1.5390 3.0542
H 0.9675 0.8226 2.6979
H -2.6374 -1.1792 1.4451
H -2.1956 -1.0965 3.1557
H -2.7392 0.3571 2.3129
H -0.3736 -2.1991 0.9142
H 1.1073 -1.3748 1.4082
H 0.0551 -2.1049 2.6230

CCOc1nnc2ccccc2c1O[C@@H](O)OC, C12H14N2O4:

Harmonic vibrations (cm^-1): 32, 48, 60, 92, 112, 125, 132, 148, 176, 196, 220, 234, 266, 312, 316, 352, 372, 424, 446, 492, 498, 529, 548, 562, 599, 612, 624, 691, 715, 749, 781, 785, 807, 820, 872, 879, 886, 941, 986, 1002, 1005, 1019, 1034, 1081, 1116, 1133, 1140, 1145, 1186, 1189, 1195, 1204, 1210, 1234, 1268, 1287, 1302, 1364, 1376, 1390, 1401, 1428, 1434, 1456, 1474, 1485, 1497, 1499, 1505, 1511, 1516, 1530, 1535, 1584, 1615, 1667, 3024, 3049, 3074, 3090, 3095, 3116, 3134, 3140, 3160, 3188, 3200, 3214, 3218, 3686
Zero-point energy: 669 kJ/mol
Entropy at 298.15 K (vibrations below 60 cm^-1 counted as 60): 538.6 J/(mol K)
Rotational constants (GHz): 0.693, 0.334, 0.252

32
CCOc1nnc2ccccc2c1O[C@@H](O)OC C12H14N2O4
C 4.1304 -0.8082 -1.2125
C 3.1622 -0.9194 -0.0628
O 2.0460 -0.0685 -0.3874
C 1.0038 -0.0561 0.4719
N 1.1597 -0.7131 1.6265
N 0.2207 -0.7304 2.5389
C -0.9267 -0.0583 2.3018
C -1.9258 -0.0880 3.3127
C -3.1100 0.5617 3.1189
C -3.3520 1.2709 1.9109
C -2.4106 1.3193 0.9217
C -1.1691 0.6480 1.0988
C -0.1565 0.6347 0.1308
O -0.3715 1.3424 -1.0059
C -0.0399 0.7766 -2.2965
O 1.2212 1.0827 -2.6882
O -0.2244 -0.5917 -2.2804
C -1.5916 -0.9715 -2.2166
H 4.9966 -1.4388 -1.0208
H 4.4741 0.2178 -1.3322
H 3.6674 -1.1345 -2.1423
H 3.5977 -0.5898 0.8779
H 2.7982 -1.9361 0.0718
H -1.7081 -0.6363 4.2175
H -3.8727 0.5413 3.8839
H -4.2963 1.7796 1.7773
H -2.5841 1.8628 0.0052
H -0.7389 1.2744 -2.9684
H 1.8142 0.6829 -2.0348
H -2.0517 -0.6612 -1.2778
H -1.6145 -2.0535 -2.2886
H -2.1478 -0.5396 -3.0514

NCCC(=O)O/N=C\c1ccco1, C8H10N2O3:

Harmonic vibrations (cm^-1): 24, 59, 74, 81, 144, 165, 185, 206, 259, 281, 313, 411, 517, 529, 548, 579, 608, 658, 679, 761, 769, 853, 865, 874, 902, 904, 907, 927, 945, 972, 996, 1044, 1074, 1115, 1128, 1155, 1179, 1216, 1237, 1240, 1273, 1344, 1356, 1396, 1423, 1436, 1446, 1510, 1518, 1609, 1659, 1680, 1821, 3007, 3071, 3090, 3118, 3194, 3266, 3290, 3299, 3513, 3598
Zero-point energy: 474 kJ/mol
Entropy at 298.15 K (vibrations below 60 cm^-1 counted as 60): 463.4 J/(mol K)
Rotational constants (GHz): 2.729, 0.320, 0.293

23
NCCC(=O)O/N=C\c1ccco1 C8H10N2O3
N 2.7467 -2.5347 1.9520
C 2.0749 -3.0246 0.7522
C 0.8205 -2.2147 0.4796
C 1.1587 -0.7980 0.1111
O 2.2659 -0.3435 0.0343
O 0.1287 0.0649 -0.1634
N -1.1462 -0.5293 -0.1016
C -2.0468 0.3456 -0.3661
C -1.8997 1.7426 -0.6829
C -0.8662 2.6300 -0.8011
C -1.4544 3.8819 -1.1391
C -2.7938 3.6676 -1.2028
O -3.0890 2.3776 -0.9292
H 3.1956 -1.6529 1.7414
H 3.4749 -3.1774 2.2303
H 1.7759 -4.0572 0.9287
H 2.7096 -3.0120 -0.1396
H 0.2304 -2.6474 -0.3281
H 0.1765 -2.1978 1.3582
H -3.0560 -0.0440 -0.3406
H 0.1735 2.4035 -0.6614
H -0.9491 4.8149 -1.3111
H -3.6306 4.3047 -1.4209

c1cnc2ncncc2n1, C6H4N4:

Harmonic vibrations (cm^-1): 156, 185, 401, 424, 461, 510, 536, 562, 622, 675, 786, 845, 875, 885, 957, 965, 1001, 1016, 1033, 1111, 1185, 1226, 1313, 1323, 1378, 1404, 1428, 1481, 1497, 1598, 1612, 1633, 3170, 3177, 3187, 3199
Zero-point energy: 262 kJ/mol
Entropy at 298.15 K (vibrations below 60 cm^-1 counted as 60): 337.6 J/(mol K)
Rotational constants (GHz): 3.314, 1.365, 0.967

14
c1cnc2ncncc2n1 C6H4N4
C -0.5051 -1.8915 1.0676
C 0.6086 -1.3222 1.7454
N 1.1744 -0.1972 1.3862
C 0.6211 0.4088 0.3008
N 1.1693 1.5751 -0.1176
C 0.6093 2.1292 -1.1649
N -0.4561 1.6780 -1.8851
C -0.9854 0.5499 -1.4804
C -0.4808 -0.1561 -0.3645
N -1.0556 -1.3259 0.0234
H -0.9273 -2.8261 1.4134
H 1.0246 -1.8310 2.6060
H 1.0379 3.0601 -1.5100
H -1.8348 0.1490 -2.0203